Calculated bonds broken and formed (isolated molecules, 298.15 K, bond dissociation enthalpies in kJ/mol, ±1.9 kJ/mol)

Cc1cnn(C)n1 + F -> CF + Cn1nccn1: ΔH 74 kJ/mol
  broken: C-C in Cc1cnn(C)n1 466, F-H in F 570
  formed: C-F in CF 461, C-H in Cn1nccn1 501